# Effects of one substituent (computed, isolated molecules, 298.15 K, ±0.5 kcal/mol)

## Bond dissociation enthalpy

| substituent | molecule | product | bond dissociation enthalpy (kcal/mol) |
| --- | --- | --- | --- |
| isopropyl | C=CCCC(F)C(C)C | C=CC[CH]C(F)C(C)C + [H] | 99.7 |
| chloro | C=CCCC(F)Cl | C=CC[CH]C(F)Cl + [H] | 99.9 |
| H | C=CCCCF | C=CC[CH]CF + [H] | 100.5 |
| formyl | C=CCCC(F)C=O | C=CC[CH]C(F)C=O + [H] | 100.5 |
| vinyl | C=CCCC(F)C=C | C=CC[CH]C(F)C=C + [H] | 100.7 |
| hydroxy | C=CCCC(O)F | C=CC[CH]C(O)F + [H] | 100.9 |

| substituent | molecule | product | bond dissociation enthalpy (kcal/mol) |
| --- | --- | --- | --- |
| vinyl | C=CCOC(=O)CC(=O)OC | C=C[CH]OC(=O)CC(=O)OC + [H] | 83.7 |
| phenyl | COC(=O)CC(=O)OCc1ccccc1 | COC(=O)CC(=O)O[CH]c1ccccc1 + [H] | 87.6 |
| cyano | COC(=O)CC(=O)OCC#N | COC(=O)CC(=O)O[CH]C#N + [H] | 90.9 |
| acetyl | COC(=O)CC(=O)OCC(C)=O | COC(=O)CC(=O)O[CH]C(C)=O + [H] | 91.5 |
| carboxy | COC(=O)CC(=O)OCC(=O)O | COC(=O)CC(=O)O[CH]C(=O)O + [H] | 94.2 |
| methylthio | COC(=O)CC(=O)OCSC | COC(=O)CC(=O)O[CH]SC + [H] | 95.7 |
| cyclopropyl | COC(=O)CC(=O)OCC1CC1 | COC(=O)CC(=O)O[CH]C1CC1 + [H] | 96.4 |
| carbamoyl | COC(=O)CC(=O)OCC(N)=O | COC(=O)CC(=O)O[CH]C(N)=O + [H] | 96.8 |
| nitro | COC(=O)CC(=O)OC[N+](=O)[O-] | COC(=O)CC(=O)O[CH][N+](=O)[O-] + [H] | 98.4 |
| chloro | COC(=O)CC(=O)OCCl | COC(=O)CC(=O)O[CH]Cl + [H] | 98.7 |
| ethyl | CCCOC(=O)CC(=O)OC | CC[CH]OC(=O)CC(=O)OC + [H] | 99.1 |
| tert-butyl | COC(=O)CC(=O)OCC(C)(C)C | COC(=O)CC(=O)O[CH]C(C)(C)C + [H] | 99.2 |
| isopropyl | COC(=O)CC(=O)OCC(C)C | COC(=O)CC(=O)O[CH]C(C)C + [H] | 99.2 |
| methoxy | COCOC(=O)CC(=O)OC | CO[CH]OC(=O)CC(=O)OC + [H] | 99.3 |
| aminomethyl | COC(=O)CC(=O)OCCN | COC(=O)CC(=O)O[CH]CN + [H] | 99.4 |
| acetamido | COC(=O)CC(=O)OCNC(C)=O | COC(=O)CC(=O)O[CH]NC(C)=O + [H] | 99.7 |
| H | COC(=O)CC(=O)OC | [CH2]OC(=O)CC(=O)OC + [H] | 99.9 |
| bromo | COC(=O)CC(=O)OCBr | COC(=O)CC(=O)O[CH]Br + [H] | 100.0 |
| acetoxy | COC(=O)CC(=O)OCOC(C)=O | COC(=O)CC(=O)O[CH]OC(C)=O + [H] | 101.6 |
| fluoro | COC(=O)CC(=O)OCF | COC(=O)CC(=O)O[CH]F + [H] | 102.0 |

## Deprotonation enthalpy

| substituent | molecule | product | deprotonation enthalpy (kcal/mol) |
| --- | --- | --- | --- |
| cyano | N#CN(C(=O)O)c1ccc(Cl)cc1 | N#CN(C(=O)[O-])c1ccc(Cl)cc1 | 314.7 |
| propynyl | CC#CN(C(=O)O)c1ccc(Cl)cc1 | CC#CN(C(=O)[O-])c1ccc(Cl)cc1 | 326.8 |
| benzyl | O=C(O)N(Cc1ccccc1)c1ccc(Cl)cc1 | O=C([O-])N(Cc1ccccc1)c1ccc(Cl)cc1 | 330.6 |
| methyl | CN(C(=O)O)c1ccc(Cl)cc1 | CN(C(=O)[O-])c1ccc(Cl)cc1 | 332.4 |
| H | O=C(O)Nc1ccc(Cl)cc1 | O=C([O-])Nc1ccc(Cl)cc1 | 332.9 |
| ethyl | CCN(C(=O)O)c1ccc(Cl)cc1 | CCN(C(=O)[O-])c1ccc(Cl)cc1 | 333.4 |